**Conformers of CS(=O)(=O)[C@@]1(C(=O)[C@@H]2C[C@H]2/C=N/c2cncnn2)CCNC1, calculated (isolated molecules, atoms numbered as in the SMILES, hydrogens last, machine-learned potential, ±0.1 kcal/mol)**

conformer: shape | energy above the lowest (kcal/mol)
1: C1-S2-C5-C6 -63°; S2-C5-C6-O7 108°; C5-C6-C8-C9 -151°; C9-C10-C11-N12 -150°; C11-N12-C13-C14 -155° | 0.00
2: C1-S2-C5-C6 -59°; S2-C5-C6-O7 7°; C5-C6-C8-C9 -158°; C9-C10-C11-N12 52°; C11-N12-C13-C14 -148° | 1.61
3: C1-S2-C5-C6 58°; S2-C5-C6-O7 -3°; C5-C6-C8-C9 -151°; C9-C10-C11-N12 -152°; C11-N12-C13-C14 -148° | 2.55
4: C1-S2-C5-C6 -168°; S2-C5-C6-O7 121°; C5-C6-C8-C9 -170°; C9-C10-C11-N12 29°; C11-N12-C13-C14 -144° | 3.66
5: C1-S2-C5-C6 -168°; S2-C5-C6-O7 120°; C5-C6-C8-C9 -162°; C9-C10-C11-N12 34°; C11-N12-C13-C14 -144° | 3.72